Bond dissociation enthalpies of O=CC1CCCCC1=O (computed, gas phase, 298.15 K, ±2 kJ/mol)

bond	radicals formed	bond dissociation enthalpy (kJ/mol)
C-H	O=CC1C[CH]CCC1=O + hydrogen atom ([H])	416
C-H	O=CC1[CH]CCCC1=O + hydrogen atom ([H])	414
C-H	O=CC1CC[CH]CC1=O + hydrogen atom ([H])	414
C-H	O=CC1CCC[CH]C1=O + hydrogen atom ([H])	377
C-H	O=[C]C1CCCCC1=O + hydrogen atom ([H])	373
C-H	O=C[C]1CCCCC1=O + hydrogen atom ([H])	355
C-C	formyl radical ([CH]=O) + O=C1[CH]CCCC1	307